Computed conformers of C#CC[C@@H](C=C)O/C=C/CCl (isolated molecules, atoms numbered as in the SMILES, hydrogens last, ±0.1 kcal/mol)

| conformer | shape | relative energy (kcal/mol) |
| --- | --- | --- |
| 1 | C2-C3-C4-C5 62°; C3-C4-C5-C6 114°; C3-C4-O7-C8 155°; C4-O7-C8-C9 9°; C8-C9-C10-Cl11 113° | 0.00 |
| 2 | C2-C3-C4-C5 176°; C3-C4-C5-C6 -111°; C3-C4-O7-C8 162°; C4-O7-C8-C9 0°; C8-C9-C10-Cl11 -113° | 0.53 |
| 3 | C2-C3-C4-C5 72°; C3-C4-C5-C6 -109°; C3-C4-O7-C8 78°; C4-O7-C8-C9 2°; C8-C9-C10-Cl11 112° | 0.54 |
| 4 | C2-C3-C4-C5 171°; C3-C4-C5-C6 111°; C3-C4-O7-C8 156°; C4-O7-C8-C9 9°; C8-C9-C10-Cl11 112° | 0.56 |
| 5 | C2-C3-C4-C5 73°; C3-C4-C5-C6 -10°; C3-C4-O7-C8 158°; C4-O7-C8-C9 -2°; C8-C9-C10-Cl11 -113° | 1.57 |